**Bond strengths, calculated (gas phase, 298.15 K, from a machine-learned potential, ±0.6 kcal/mol)**

CC(C)c1ccc2cc(N)oc2c1

| bond | radicals formed | bond dissociation enthalpy (kcal/mol) |
| --- | --- | --- |
| C-H | CC(C)c1ccc2[c]c(N)oc2c1 + [H] | 120.8 |
| C-H | CC(C)c1[c]c2oc(N)cc2cc1 + [H] | 114.2 |
| C-H | CC(C)c1c[c]c2cc(N)oc2c1 + [H] | 113.2 |
| C-N | CC(C)c1ccc2c[c]oc2c1 + [NH2] | 112.6 |
| C-H | CC(C)c1[c]cc2cc(N)oc2c1 + [H] | 112.4 |
| C-H | [CH2]C(C)c1ccc2cc(N)oc2c1 + [H] | 101.4 |
| C-C | C[CH]C + Nc1cc2cc[c]cc2o1 | 100.9 |
| C-H | C[C](C)c1ccc2cc(N)oc2c1 + [H] | 86.2 |
| N-H | CC(C)c1ccc2cc([NH])oc2c1 + [H] | 79.1 |
| C-C | [CH3] + C[CH]c1ccc2cc(N)oc2c1 | 75.3 |

CC(C)c1ccc2cc(S(C)(=O)=O)oc2c1

| bond | radicals formed | bond dissociation enthalpy (kcal/mol) |
| --- | --- | --- |
| C-H | CC(C)c1ccc2[c]c(S(C)(=O)=O)oc2c1 + [H] | 121.7 |
| C-H | CC(C)c1[c]c2oc(S(C)(=O)=O)cc2cc1 + [H] | 114.9 |
| C-H | CC(C)c1c[c]c2cc(S(C)(=O)=O)oc2c1 + [H] | 113.7 |
| C-H | CC(C)c1[c]cc2cc(S(C)(=O)=O)oc2c1 + [H] | 112.8 |
| C-H | [CH2]S(=O)(=O)c1cc2ccc(C(C)C)cc2o1 + [H] | 104.1 |
| C-H | [CH2]C(C)c1ccc2cc(S(C)(=O)=O)oc2c1 + [H] | 101.6 |
| C-C | C[CH]C + CS(=O)(=O)c1cc2cc[c]cc2o1 | 101.5 |
| C-H | C[C](C)c1ccc2cc(S(C)(=O)=O)oc2c1 + [H] | 86.1 |
| C-S | CC(C)c1ccc2c[c]oc2c1 + C[S](=O)=O | 85.9 |
| C-C | [CH3] + C[CH]c1ccc2cc(S(C)(=O)=O)oc2c1 | 75.5 |
| C-S | CC(C)c1ccc2cc([S](=O)=O)oc2c1 + [CH3] | 73.3 |

CC(C)c1ccc2cc([N+](=O)[O-])oc2c1

| bond | radicals formed | bond dissociation enthalpy (kcal/mol) |
| --- | --- | --- |
| C-H | CC(C)c1ccc2[c]c([N+](=O)[O-])oc2c1 + [H] | 122.0 |
| C-H | CC(C)c1[c]c2oc([N+](=O)[O-])cc2cc1 + [H] | 115.3 |
| C-H | CC(C)c1c[c]c2cc([N+](=O)[O-])oc2c1 + [H] | 113.9 |
| C-H | CC(C)c1[c]cc2cc([N+](=O)[O-])oc2c1 + [H] | 112.8 |
| C-C | C[CH]C + O=[N+]([O-])c1cc2cc[c]cc2o1 | 101.7 |
| C-H | [CH2]C(C)c1ccc2cc([N+](=O)[O-])oc2c1 + [H] | 101.7 |
| C-H | C[C](C)c1ccc2cc([N+](=O)[O-])oc2c1 + [H] | 85.5 |
| C-C | [CH3] + C[CH]c1ccc2cc([N+](=O)[O-])oc2c1 | 75.1 |
| C-N | CC(C)c1ccc2c[c]oc2c1 + O=[N+][O-] | 75.1 |

CC(C)c1ccc2ccoc2c1

| bond | radicals formed | bond dissociation enthalpy (kcal/mol) |
| --- | --- | --- |
| C-H | CC(C)c1ccc2[c]coc2c1 + [H] | 120.0 |
| C-H | CC(C)c1ccc2c[c]oc2c1 + [H] | 119.4 |
| C-H | CC(C)c1[c]c2occc2cc1 + [H] | 114.5 |
| C-H | CC(C)c1c[c]c2ccoc2c1 + [H] | 113.1 |
| C-H | CC(C)c1[c]cc2ccoc2c1 + [H] | 112.5 |
| C-H | [CH2]C(C)c1ccc2ccoc2c1 + [H] | 101.5 |
| C-C | C[CH]C + [c]1ccc2ccoc2c1 | 100.9 |
| C-H | C[C](C)c1ccc2ccoc2c1 + [H] | 86.4 |
| C-C | [CH3] + C[CH]c1ccc2ccoc2c1 | 75.6 |

CCc1cc2ccc(-c3ccccc3)cc2o1

| bond | radicals formed | bond dissociation enthalpy (kcal/mol) |
| --- | --- | --- |
| C-H | CCc1[c]c2ccc(-c3ccccc3)cc2o1 + [H] | 120.0 |
| C-C | CCc1cc2cc[c]cc2o1 + [c]1ccccc1 | 118.3 |
| C-H | CCc1cc2ccc(-c3ccccc3)[c]c2o1 + [H] | 114.8 |
| C-H | CCc1cc2[c]cc(-c3ccccc3)cc2o1 + [H] | 113.3 |
| C-H | CCc1cc2ccc(-c3cc[c]cc3)cc2o1 + [H] | 112.9 |
| C-H | CCc1cc2c[c]c(-c3ccccc3)cc2o1 + [H] | 112.9 |
| C-H | CCc1cc2ccc(-c3c[c]ccc3)cc2o1 + [H] | 112.5 |
| C-H | CCc1cc2ccc(-c3[c]cccc3)cc2o1 + [H] | 112.4 |
| C-C | [CH2]C + [c]1cc2ccc(-c3ccccc3)cc2o1 | 112.3 |
| C-H | [CH2]Cc1cc2ccc(-c3ccccc3)cc2o1 + [H] | 102.2 |
| C-H | C[CH]c1cc2ccc(-c3ccccc3)cc2o1 + [H] | 84.1 |
| C-C | [CH3] + [CH2]c1cc2ccc(-c3ccccc3)cc2o1 | 74.2 |

CCc1cc2ccc(C#N)cc2o1

| bond | radicals formed | bond dissociation enthalpy (kcal/mol) |
| --- | --- | --- |
| C-C | CCc1cc2cc[c]cc2o1 + [C]#N | 134.5 |
| C-H | CCc1[c]c2ccc(C#N)cc2o1 + [H] | 120.3 |
| C-H | CCc1cc2ccc(C#N)[c]c2o1 + [H] | 116.7 |
| C-H | CCc1cc2c[c]c(C#N)cc2o1 + [H] | 114.9 |
| C-H | CCc1cc2[c]cc(C#N)cc2o1 + [H] | 114.0 |
| C-C | [CH2]C + N#Cc1ccc2c[c]oc2c1 | 113.1 |
| C-H | [CH2]Cc1cc2ccc(C#N)cc2o1 + [H] | 102.4 |
| C-H | C[CH]c1cc2ccc(C#N)cc2o1 + [H] | 84.0 |
| C-C | [CH3] + [CH2]c1cc2ccc(C#N)cc2o1 | 74.8 |

CCc1cc2ccc(C(=O)O)cc2o1

| bond | radicals formed | bond dissociation enthalpy (kcal/mol) |
| --- | --- | --- |
| C-H | CCc1[c]c2ccc(C(=O)O)cc2o1 + [H] | 120.3 |
| C-H | CCc1cc2ccc(C(=O)O)[c]c2o1 + [H] | 116.1 |
| C-H | CCc1cc2c[c]c(C(=O)O)cc2o1 + [H] | 114.3 |
| C-H | CCc1cc2[c]cc(C(=O)O)cc2o1 + [H] | 113.7 |
| C-C | [CH2]C + O=C(O)c1ccc2c[c]oc2c1 | 112.6 |
| C-O | CCc1cc2ccc([C]=O)cc2o1 + [OH] | 109.1 |
| O-H | CCc1cc2ccc(C([O])=O)cc2o1 + [H] | 109.0 |
| C-C | CCc1cc2cc[c]cc2o1 + O=[C]O | 107.8 |
| C-H | [CH2]Cc1cc2ccc(C(=O)O)cc2o1 + [H] | 102.2 |
| C-H | C[CH]c1cc2ccc(C(=O)O)cc2o1 + [H] | 83.9 |
| C-C | [CH3] + [CH2]c1cc2ccc(C(=O)O)cc2o1 | 74.7 |

CCc1cc2ccc(C(=O)OC)cc2o1

| bond | radicals formed | bond dissociation enthalpy (kcal/mol) |
| --- | --- | --- |
| C-H | CCc1[c]c2ccc(C(=O)OC)cc2o1 + [H] | 120.2 |
| C-H | CCc1cc2ccc(C(=O)OC)[c]c2o1 + [H] | 116.0 |
| C-H | CCc1cc2c[c]c(C(=O)OC)cc2o1 + [H] | 114.1 |
| C-H | CCc1cc2[c]cc(C(=O)OC)cc2o1 + [H] | 113.6 |
| C-C | [CH2]C + COC(=O)c1ccc2c[c]oc2c1 | 112.5 |
| C-C | CCc1cc2cc[c]cc2o1 + CO[C]=O | 108.7 |
| C-H | [CH2]Cc1cc2ccc(C(=O)OC)cc2o1 + [H] | 102.2 |
| C-O | CCc1cc2ccc([C]=O)cc2o1 + C[O] | 100.1 |
| C-H | [CH2]OC(=O)c1ccc2cc(CC)oc2c1 + [H] | 99.1 |
| C-O | CCc1cc2ccc(C([O])=O)cc2o1 + [CH3] | 87.0 |
| C-H | C[CH]c1cc2ccc(C(=O)OC)cc2o1 + [H] | 84.3 |
| C-C | [CH3] + [CH2]c1cc2ccc(C(=O)OC)cc2o1 | 74.6 |